Reaction enthalpies from bond strengths, calculated (gas phase, 298.15 K, bond dissociation enthalpies in kJ/mol, ±2 kJ/mol)

C1CNCCN1 + C (methane) → CN1CCNCC1 + [H][H] (hydrogen); broken N-H in C1CNCCN1 394.6, C-H in C (methane) 438.0; formed N-C in CN1CCNCC1 334.2, H-H in [H][H] (hydrogen) 435.4; ΔH 832.6 - 769.6 = 63.0 kJ/mol

N#Cc1ccc(CCCC=O)cc1 + F (hydrogen fluoride) → O=CF + CCCc1ccc(C#N)cc1; broken C-C in N#Cc1ccc(CCCC=O)cc1 352.3, F-H in F (hydrogen fluoride) 570.3; formed C-F in O=CF 504.0, C-H in CCCc1ccc(C#N)cc1 425.2; ΔH 922.6 - 929.2 = -6.6 kJ/mol